# Calculated isomers (gas phase, 298.15 K)

## C14H25BrN3OPS (±0.3 kcal/mol)

isomer: enthalpy above the lowest of these (kcal/mol)
CP(C)N1CS[C@@]2(NC(=O)[C@@]3(C)CCCN3)C[C@@H](Br)C[C@@H]12: 0.0
CP(C)N1CS[C@@]2(NC(=O)[C@@]3(C)CCCN3)C[C@H](Br)C[C@@H]12: 2.6
CP(C)N1CS[C@@]2(NC(=O)[C@@]3(C)CCCN3)C[C@H](Br)C[C@H]12: 12.0
CP(C)N1CS[C@@]2(NC(=O)[C@@]3(C)CCCN3)C[C@@H](Br)C[C@H]12: 12.7

## C10H12O3 (±0.2 kcal/mol)

COC(=O)/C=C/C=C/C=C/C(C)=O: 0.0
COC(=O)/C=C/C=C\C=C\C(C)=O: 1.4
COC(=O)/C=C/C=C/C=C\C(C)=O: 1.8
COC(=O)/C=C/C=C\C=C/C(C)=O: 3.6

## C10H10N2O4S (±0.7 kcal/mol)

NS(=O)(=O)c1ccc2cnccc2c1OCO: 0.0
O=S(=O)(Nc1ccccc1NO)c1ccoc1: 52.2
C#C[C@@H]1C[C@@H]([N+](=O)[O-])[C@H](OC)c2c1nsc2O: 105.0